# Calculated conformers (gas phase, atoms numbered as in the SMILES, hydrogens last, from a machine-learned potential, ±0.4 kJ/mol)

## C1C[C@H]2CC[C@@]23CC[C@@H]3N1

conformer,shape,ΔE (kJ/mol)
1,differs in other angles,0.0
2,differs in other angles,11.2

## C1C[C@H]2CC[C@]23CCOC[C@H]3C1

conformer,shape,ΔE (kJ/mol)
1,C4 on C3 axial; C5 on C6 axial; C7 on C6 equatorial; C10 on C11 equatorial; C5 on C6 axial; C3 on C6 equatorial; C12 on C11 equatorial,0.0
2,differs in other angles,1.6
3,differs in other angles,18.5